# Enthalpies of isomers (calculated, isolated molecules, 298.15 K)

## C9H17NO (±0.9 kJ/mol)

isomer: enthalpy above the lowest of these (kJ/mol)
- COCCN(C)/C=C/C1CC1: 0
- COCCN(C)/C=C\C1CC1: 13

## C11H14N4O2S2 (±3 kJ/mol)

- CS(=O)(=O)[C@H](Sc1cn[nH]n1)c1ccc(CN)cc1: 0
- N#Cc1n[nH]nc1S[C@H](O)[C@H]1CC[C@@H]2OCC[C@H]2S1: 22

## C8H15FO (±0.8 kJ/mol)

- CC(C)(C)C[C@H](F)[C@@H]1CO1: 2
- CC(C)(C)C[C@H](F)[C@H]1CO1: 0